Calculated isomers (gas phase, 298.15 K)

C4H10NO2PS (±0.19 kcal/mol)

isomer,enthalpy above the lowest of these (kcal/mol)
CC(=O)NC[P@@H][S@](C)=O,0.4
CC(=O)NC[P@@H][S@@](C)=O,0.0

C12H16N6O4S (±0.3 kcal/mol)

isomer,enthalpy above the lowest of these (kcal/mol)
C#C[C@@H]1[C@@H]2SCO[C@H]2C[C@H](/C=N/O)N1[C@H](Nc1nnno1)OC,6.9
C#C[C@@H]1[C@@H]2SCO[C@H]2C[C@H](/C=N/O)N1[C@@H](Nc1nnno1)OC,5.6
C#C[C@@H]1[C@@H]2SCO[C@H]2C[C@@H](/C=N\O)N1[C@@H](Nc1nnno1)OC,3.1
C#C[C@@H]1[C@@H]2SCO[C@@H]2C[C@@H](/C=N/O)N1[C@H](Nc1nnno1)OC,0.0

C10H12N8O3 (±0.9 kcal/mol)

isomer,enthalpy above the lowest of these (kcal/mol)
O/N=C\[C@@H]1CCOc2c(NCc3nnc[nH]3)nnnc2O1,68.4
N[C@@H](C(=O)N[C@@H]1CCc2nncnc21)c1nnc(NO)o1,41.4
CN[C@@](N)(C(=O)c1cn[nH]n1)c1nncc(C(=O)OC)n1,26.0
CNc1nnnc(NC(=O)c2c[nH]nn2)c1CCC(=O)O,0.0